Bond strengths, calculated (gas phase, 298.15 K, from a machine-learned potential, ±2 kJ/mol):

**COC(=O)c1ncc(OC(C)=O)cn1**

bond: radicals formed; bond dissociation enthalpy (kJ/mol)
C-H: COC(=O)c1n[c]c(OC(C)=O)cn1 + [H]; 448.4
C-O: COC(=O)c1nc[c]cn1 + CC([O])=O; 418.7
C-H: [CH2]OC(=O)c1ncc(OC(C)=O)cn1 + [H]; 414.6
C-O: C[O] + CC(=O)Oc1cnc([C]=O)nc1; 414.1
C-H: [CH2]C(=O)Oc1cnc(C(=O)OC)nc1 + [H]; 412.4
C-C: CO[C]=O + CC(=O)Oc1cn[c]nc1; 411.8
C-C: COC(=O)c1ncc(O[C]=O)cn1 + [CH3]; 397.9
C-O: [CH3] + CC(=O)Oc1cnc(C([O])=O)nc1; 360.4
C-O: COC(=O)c1ncc([O])cn1 + C[C]=O; 327.5

**C#CCC(O)C(O)C=O**

C-H: [C]#CCC(O)C(O)C=O + [H]; 558.0
C-C: [C]#C + [CH2]C(O)C(O)C=O; 527.9
O-H: C#CCC(O)C([O])C=O + [H]; 459.1
O-H: C#CCC([O])C(O)C=O + [H]; 456.6
C-O: C#CC[CH]C(O)C=O + [OH]; 413.7
C-H: C#CC[C](O)C(O)C=O + [H]; 402.0
C-H: C#CCC(O)C(O)[C]=O + [H]; 386.2
C-H: C#C[CH]C(O)C(O)C=O + [H]; 380.9
C-O: C#CCC(O)[CH]C=O + [OH]; 373.0
C-H: C#CCC(O)[C](O)C=O + [H]; 339.9
C-C: C#CCC(O)[CH]O + [CH]=O; 338.4
C-C: C#C[CH2] + O=CC(O)[CH]O; 318.2
C-C: C#CC[CH]O + O=C[CH]O; 291.0

**C=CCOCC=CS(C)=O**

C-H: [CH]=CCOCC=CS(C)=O + [H]; 465.2
C-H: C=CCOCC=[C]S(C)=O + [H]; 462.7
C-H: C=CCOC[C]=CS(C)=O + [H]; 461.6
C-H: C=[C]COCC=CS(C)=O + [H]; 457.3
C-H: [CH2]S(=O)C=CCOCC=C + [H]; 427.6
C-C: [CH2]OCC=C + [CH]=CS(C)=O; 411.2
C-C: [CH]=C + [CH2]OCC=CS(C)=O; 406.8
C-H: C=C[CH]OCC=CS(C)=O + [H]; 339.1
C-H: C=CCO[CH]C=CS(C)=O + [H]; 334.0
C-O: C=CC[O] + [CH2]C=CS(C)=O; 299.2
C-O: [CH2]C=C + CS(=O)C=CC[O]; 297.3
C-S: [CH]=CCOCC=C + C[S]=O; 276.5
C-S: C=CCOCC=C[S]=O + [CH3]; 213.8

**O=C(CCl)c1cccc(C(F)(F)F)c1**

C-F: O=C(CCl)c1cccc([C](F)F)c1 + [F]; 498.3
C-H: O=C(CCl)c1cc[c]c(C(F)(F)F)c1 + [H]; 478.8
C-H: O=C(CCl)c1c[c]cc(C(F)(F)F)c1 + [H]; 475.2
C-H: O=C(CCl)c1[c]c(C(F)(F)F)ccc1 + [H]; 475.0
C-H: O=C(CCl)c1[c]ccc(C(F)(F)F)c1 + [H]; 472.0
C-C: O=C(CCl)c1c[c]ccc1 + F[C](F)F; 459.7
C-C: O=[C]CCl + FC(F)(F)c1c[c]ccc1; 406.3
C-H: O=C([CH]Cl)c1cccc(C(F)(F)F)c1 + [H]; 376.8
C-C: O=[C]c1cccc(C(F)(F)F)c1 + [CH2]Cl; 334.1
C-Cl: [CH2]C(=O)c1cccc(C(F)(F)F)c1 + [Cl]; 314.6

**NNc1cc2cncnc2cc1Sc1ccccc1**

C-H: NNc1cc2cncnc2[c]c1Sc1ccccc1 + [H]; 483.8
C-H: NNc1cc2cncnc2cc1Sc1[c]cccc1 + [H]; 474.2
C-H: NNc1[c]c2cncnc2cc1Sc1ccccc1 + [H]; 474.1
C-H: NNc1cc2cncnc2cc1Sc1cc[c]cc1 + [H]; 473.9
C-H: NNc1cc2cncnc2cc1Sc1c[c]ccc1 + [H]; 471.6
C-H: NNc1cc2cn[c]nc2cc1Sc1ccccc1 + [H]; 456.2
C-H: NNc1cc2[c]ncnc2cc1Sc1ccccc1 + [H]; 440.1
C-N: [NH]N + [c]1cc2cncnc2cc1Sc1ccccc1; 364.8
C-S: NNc1[c]cc2ncncc2c1 + [S]c1ccccc1; 344.7
C-S: NNc1cc2cncnc2cc1[S] + [c]1ccccc1; 335.6
N-H: [NH]Nc1cc2cncnc2cc1Sc1ccccc1 + [H]; 334.1
N-H: N[N]c1cc2cncnc2cc1Sc1ccccc1 + [H]; 319.7
N-N: [NH2] + [NH]c1cc2cncnc2cc1Sc1ccccc1; 231.6

**NCC(N)C(=O)NCCO**

N-H: NCC(N)C(=O)[N]CCO + [H]; 461.6
O-H: NCC(N)C(=O)NCC[O] + [H]; 455.1
C-N: [NH]C(=O)C(N)CN + [CH2]CO; 429.0
N-H: [NH]C(CN)C(=O)NCCO + [H]; 425.1
N-H: [NH]CC(N)C(=O)NCCO + [H]; 423.1
C-N: NCC(N)[C]=O + [NH]CCO; 419.8
C-O: [CH2]CNC(=O)C(N)CN + [OH]; 406.6
C-H: N[CH]C(N)C(=O)NCCO + [H]; 404.4
C-H: NCC(N)C(=O)N[CH]CO + [H]; 400.9
C-H: NCC(N)C(=O)NC[CH]O + [H]; 391.5
C-N: [NH2] + [CH2]C(N)C(=O)NCCO; 373.5
C-H: NC[C](N)C(=O)NCCO + [H]; 357.4
C-C: N[CH]CN + O=[C]NCCO; 356.5
C-N: NC[CH]C(=O)NCCO + [NH2]; 356.3
C-C: [CH2]NC(=O)C(N)CN + [CH2]O; 343.3
C-C: [CH2]N + N[CH]C(=O)NCCO; 309.3

**O=CC1CCCC(CO)C1**

O-H: [O]CC1CCCC(C=O)C1 + [H]; 436.9
C-H: O=CC1[CH]C(CO)CCC1 + [H]; 414.9
C-H: O=CC1CC[CH]C(CO)C1 + [H]; 414.4
C-H: O=CC1[CH]CCC(CO)C1 + [H]; 413.5
C-H: O=CC1C[CH]CC(CO)C1 + [H]; 411.4
C-H: O=CC1CCC[C](CO)C1 + [H]; 401.8
C-H: O=CC1CCCC([CH]O)C1 + [H]; 395.6
C-O: [CH2]C1CCCC(C=O)C1 + [OH]; 394.8
C-H: O=[C]C1CCCC(CO)C1 + [H]; 372.2
C-C: O=CC1C[CH]CCC1 + [CH2]O; 358.7
C-H: O=C[C]1CCCC(CO)C1 + [H]; 357.5
C-C: [CH]=O + OCC1C[CH]CCC1; 346.2

**CSCCCBr**

C-H: CSCC[CH]Br + [H]; 414.8
C-H: CSC[CH]CBr + [H]; 401.1
C-H: [CH2]SCCCBr + [H]; 390.2
C-H: CS[CH]CCBr + [H]; 387.8
C-C: [CH2]CSC + [CH2]Br; 373.9
C-C: [CH2]SC + [CH2]CBr; 335.2
C-S: C[S] + [CH2]CCBr; 307.3
C-S: [CH3] + [S]CCCBr; 306.5
C-Br: [CH2]CCSC + [Br]; 300.3